## Conformers (computed, gas phase, atoms numbered as in the SMILES, hydrogens last, from a machine-learned potential, ±0.4 kJ/mol)

### Oc1ccnc(Br)n1

| conformer | shape | ΔE (kJ/mol) |
| --- | --- | --- |
| 1 | H9-O1-C2-C3 -180° | 0.00 |
| 2 | H9-O1-C2-C3 0° | 20.74 |

### O=C(CO)CC(=O)c1ccc(C(F)(F)F)cc1

| conformer | shape | ΔE (kJ/mol) |
| --- | --- | --- |
| 1 | O1-C2-C3-O4 -4°; C2-C3-O4-H20 4°; O1-C2-C5-C6 95°; C2-C5-C6-O7 91°; C5-C6-C8-C9 -168°; hydrogen bond O4-H···O1 2.06 Å | 0.00 |
| 2 | O1-C2-C3-O4 -5°; C2-C3-O4-H20 6°; O1-C2-C5-C6 96°; C2-C5-C6-O7 93°; C5-C6-C8-C9 10°; hydrogen bond O4-H···O1 2.07 Å | 0.07 |
| 3 | O1-C2-C3-O4 169°; C2-C3-O4-H20 66°; O1-C2-C5-C6 104°; C2-C5-C6-O7 79°; C5-C6-C8-C9 19°; hydrogen bond O4-H···O7 2.00 Å | 0.81 |
| 4 | O1-C2-C3-O4 168°; C2-C3-O4-H20 66°; O1-C2-C5-C6 105°; C2-C5-C6-O7 81°; C5-C6-C8-C9 -165°; hydrogen bond O4-H···O7 2.01 Å | 0.91 |
| 5 | O1-C2-C3-O4 -176°; C2-C3-O4-H20 70°; O1-C2-C5-C6 108°; C2-C5-C6-O7 18°; C5-C6-C8-C9 174°; hydrogen bond O4-H···O7 2.10 Å | 4.19 |

### C1CCN[C@@H](OC[C@@H]2C[C@@H]3CCCC[C@@H]3CN2)CC1

| conformer | shape | ΔE (kJ/mol) |
| --- | --- | --- |
| 1 | N4-C5-O6-C7 -66°; C5-O6-C7-C8 -172°; O6-C7-C8-C9 -55° | 0.00 |
| 2 | N4-C5-O6-C7 -77°; C5-O6-C7-C8 -85°; O6-C7-C8-C9 -56° | 3.29 |
| 3 | N4-C5-O6-C7 -96°; C5-O6-C7-C8 58°; O6-C7-C8-C9 175°; hydrogen bond N4-H···N17 2.19 Å | 3.53 |
| 4 | N4-C5-O6-C7 -168°; C5-O6-C7-C8 173°; O6-C7-C8-C9 -59° | 3.77 |
| 5 | N4-C5-O6-C7 -172°; C5-O6-C7-C8 57°; O6-C7-C8-C9 171° | 10.91 |